Computed conformers of COC(=O)c1cc(C(=O)O)cc(C(C)C)c1 (isolated molecules, atoms numbered as in the SMILES, hydrogens last, machine-learned potential, ±0.1 kcal/mol)

{"conformer": "1", "shape": "C1-O2-C3-O4 0°; O2-C3-C5-C6 1°; C6-C7-C8-O9 180°; C7-C8-O10-H21 180°; C11-C12-C13-C14 119°", "energy_above_the_lowest_kcal_per_mol": 0.00}
{"conformer": "2", "shape": "C1-O2-C3-O4 0°; O2-C3-C5-C6 -1°; C6-C7-C8-O9 180°; C7-C8-O10-H21 -180°; C11-C12-C13-C14 61°", "energy_above_the_lowest_kcal_per_mol": 0.02}
{"conformer": "3", "shape": "C1-O2-C3-O4 0°; O2-C3-C5-C6 -180°; C6-C7-C8-O9 -180°; C7-C8-O10-H21 -180°; C11-C12-C13-C14 -62°", "energy_above_the_lowest_kcal_per_mol": 0.26}
{"conformer": "4", "shape": "C1-O2-C3-O4 0°; O2-C3-C5-C6 -180°; C6-C7-C8-O9 -179°; C7-C8-O10-H21 180°; C11-C12-C13-C14 118°", "energy_above_the_lowest_kcal_per_mol": 0.26}
{"conformer": "5", "shape": "C1-O2-C3-O4 0°; O2-C3-C5-C6 -180°; C6-C7-C8-O9 0°; C7-C8-O10-H21 -180°; C11-C12-C13-C14 -118°", "energy_above_the_lowest_kcal_per_mol": 0.70}